Calculated dissociation curves (isolated molecules, molecules kept rigid in the shapes that they have in contact, zero with the same shapes far apart, machine-learned potential, ±0.4 kJ/mol)

ClC(Cl)C1CC1 and CC(C)=O, Cl···H

distance (Å): interaction energy (kJ/mol)
- 2.55: -12.1
- 2.75: -21.4
- 2.95: -23.4
- 3.15: -22.2
- 3.35: -19.8
- 3.65: -15.7
- 3.95: -12.2
- 4.45: -8.0
- 4.95: -5.4
- 5.95: -2.7
- 6.95: -1.5
- 8.95: -0.7

CP(C)C=N and CC#N, P···C

- 3.12: -13.0
- 3.32: -19.5
- 3.52: -21.1
- 3.72: -20.2
- 3.92: -18.2
- 4.22: -14.7
- 4.52: -11.6
- 5.02: -7.7
- 5.52: -5.2
- 6.52: -2.6
- 7.52: -1.4
- 9.52: -0.6

C=CF and CC(C)=O, F···C

- 2.69: -8.4
- 2.89: -14.5
- 3.09: -15.9
- 3.29: -15.1
- 3.49: -13.4
- 3.79: -10.6
- 4.09: -8.2
- 4.59: -5.3
- 5.09: -3.4
- 6.09: -1.6
- 7.09: -0.9
- 9.09: -0.4

CCN=C=N and NC=O, N···H

- 1.65: -13.9
- 1.85: -31.2
- 2.05: -35.0
- 2.25: -33.0
- 2.45: -28.9
- 2.75: -22.2
- 3.05: -16.7
- 3.55: -10.4
- 4.05: -6.7
- 5.05: -3.1
- 6.05: -1.7
- 8.05: -0.7

CNC and Oc1ccccn1, N···H

- 1.32: -13.6
- 1.52: -48.2
- 1.72: -55.6
- 1.92: -51.9
- 2.12: -44.2
- 2.42: -32.2
- 2.72: -22.5
- 3.22: -12.1
- 3.72: -6.6
- 4.72: -2.2
- 5.72: -0.8
- 7.72: -0.1

C=C and C=O, C···C

- 3.18: -2.9
- 3.38: -7.3
- 3.58: -8.3
- 3.78: -7.8
- 3.98: -6.7
- 4.28: -5.1
- 4.58: -3.7
- 5.08: -2.2
- 5.58: -1.3
- 6.58: -0.6
- 7.58: -0.3
- 9.58: -0.1